Vibrations, computed (isolated molecules, harmonic)

**OCN(O)c1nnno1, C2H4N4O3**

Frequencies (harmonic, cm-1): 76, 90, 180, 184, 246, 298, 368, 425, 485, 592, 627, 669, 687, 778, 932, 992, 1025, 1062, 1082, 1126, 1167, 1295, 1390, 1417, 1425, 1439, 1462, 1502, 1596, 3089, 3166, 3810, 3831
Zero-point energy: 230.4 kJ/mol
Entropy at 298.15 K (vibrations below 60 cm^-1 counted as 60): 375.4 J/(mol K)
Rotational constants (GHz): 3.471, 1.291, 1.060

**OCN(O)c1nsc(F)n1, C3H4FN3O2S**

Frequencies (harmonic, cm-1): 72, 80, 179, 202, 227, 300, 304, 364, 381, 431, 503, 566, 589, 620, 659, 759, 768, 857, 904, 1012, 1071, 1118, 1152, 1270, 1290, 1390, 1419, 1439, 1492, 1500, 1557, 1606, 3087, 3174, 3636, 3828
Zero-point energy: 238.1 kJ/mol
Entropy at 298.15 K (vibrations below 60 cm^-1 counted as 60): 397.6 J/(mol K)
Rotational constants (GHz): 2.259, 0.787, 0.648

**OCN(OCc1ncsn1)[C@@H]1C[C@@H]2SCC[C@@H]2O1, C10H15N3O3S2**

Frequencies (harmonic, cm-1): 23, 39, 50, 70, 86, 99, 128, 159, 180, 212, 231, 274, 302, 324, 351, 368, 384, 426, 452, 509, 543, 601, 632, 640, 680, 685, 704, 712, 740, 761, 784, 827, 839, 855, 869, 877, 888, 893, 957, 962, 970, 1005, 1028, 1033, 1054, 1059, 1077, 1089, 1100, 1120, 1136, 1157, 1179, 1193, 1221, 1239, 1255, 1262, 1265, 1306, 1313, 1322, 1342, 1344, 1350, 1357, 1369, 1377, 1407, 1431, 1433, 1458, 1473, 1488, 1491, 1493, 1506, 1538, 3016, 3024, 3038, 3054, 3056, 3072, 3079, 3101, 3109, 3109, 3115, 3142, 3142, 3234, 3655
Zero-point energy: 689.6 kJ/mol
Entropy at 298.15 K (vibrations below 60 cm^-1 counted as 60): 542.3 J/(mol K)
Rotational constants (GHz): 0.587, 0.231, 0.191

**OCN(OCc1ncsn1)[C@@H]1C[C@H]2SCC[C@H]2O1, C10H15N3O3S2**

Frequencies (harmonic, cm-1): 25, 33, 55, 58, 67, 92, 108, 131, 186, 192, 222, 259, 280, 334, 348, 383, 424, 450, 470, 483, 514, 522, 613, 626, 655, 669, 690, 703, 745, 788, 796, 819, 827, 853, 865, 872, 878, 915, 936, 952, 961, 1008, 1021, 1026, 1031, 1037, 1064, 1069, 1092, 1105, 1128, 1158, 1179, 1196, 1217, 1246, 1262, 1268, 1284, 1301, 1307, 1316, 1346, 1351, 1358, 1364, 1377, 1383, 1395, 1400, 1428, 1437, 1473, 1474, 1485, 1492, 1508, 1528, 3023, 3054, 3056, 3059, 3068, 3078, 3082, 3102, 3109, 3132, 3134, 3141, 3146, 3228, 3817
Zero-point energy: 688.7 kJ/mol
Entropy at 298.15 K (vibrations below 60 cm^-1 counted as 60): 550.5 J/(mol K)
Rotational constants (GHz): 0.426, 0.337, 0.213

**OCN(c1cc[nH]n1)c1nnsc1[C@@H](O)[C@@H]1[C@@H]2N[C@@H]2CC[C@H]1NO, C13H19N7O3S**

Frequencies (harmonic, cm-1): 11, 23, 33, 58, 63, 69, 82, 87, 115, 129, 161, 174, 187, 193, 240, 251, 272, 280, 315, 322, 335, 352, 386, 395, 418, 437, 442, 478, 510, 525, 561, 564, 593, 634, 647, 656, 660, 678, 715, 730, 735, 748, 763, 772, 789, 825, 852, 859, 863, 906, 919, 934, 941, 961, 972, 986, 1013, 1015, 1025, 1054, 1061, 1077, 1083, 1096, 1110, 1129, 1136, 1141, 1152, 1171, 1182, 1193, 1204, 1224, 1242, 1262, 1266, 1272, 1280, 1290, 1298, 1312, 1329, 1339, 1359, 1374, 1377, 1394, 1401, 1404, 1410, 1414, 1415, 1454, 1461, 1476, 1487, 1498, 1500, 1502, 1507, 1530, 1563, 1588, 3005, 3050, 3051, 3056, 3074, 3077, 3096, 3108, 3133, 3154, 3167, 3264, 3284, 3449, 3519, 3607, 3697, 3733, 3836
Zero-point energy: 909.4 kJ/mol
Entropy at 298.15 K (vibrations below 60 cm^-1 counted as 60): 645.2 J/(mol K)
Rotational constants (GHz): 0.299, 0.196, 0.157

**OCN1[C@@H](C(F)F)C[C@]2(O)CCC[C@@H]12, C9H15F2NO2**

Frequencies (harmonic, cm-1): 53, 76, 89, 117, 145, 151, 217, 225, 270, 306, 331, 349, 393, 400, 408, 422, 516, 532, 568, 646, 680, 693, 719, 762, 820, 849, 887, 907, 935, 971, 1001, 1003, 1032, 1042, 1071, 1076, 1109, 1110, 1135, 1144, 1176, 1184, 1203, 1219, 1232, 1250, 1255, 1276, 1300, 1306, 1324, 1326, 1331, 1364, 1368, 1398, 1406, 1420, 1431, 1437, 1452, 1485, 1495, 1496, 1515, 1526, 2905, 2989, 2992, 3060, 3064, 3071, 3079, 3083, 3114, 3128, 3138, 3143, 3144, 3790, 3818
Zero-point energy: 645.1 kJ/mol
Entropy at 298.15 K (vibrations below 60 cm^-1 counted as 60): 471.3 J/(mol K)
Rotational constants (GHz): 1.040, 0.565, 0.434